Calculated conformers (isolated molecules, atoms numbered as in the SMILES, hydrogens last, machine-learned potential, ±0.1 kcal/mol):

**C[C@@H]1CC[C@H](N)C[C@@H]([C@@H](C)P(C)C)C1**

conformer: shape, ΔE (kcal/mol)
- 1: C4-C5-N6-H24 55°; C7-C8-C9-C10 69°; C8-C9-P11-C12 169°, 0.00
- 2: C4-C5-N6-H24 171°; C7-C8-C9-C10 69°; C8-C9-P11-C12 170°, 1.03
- 3: C4-C5-N6-H24 -67°; C7-C8-C9-C10 69°; C8-C9-P11-C12 170°, 1.04
- 4: C4-C5-N6-H24 55°; C7-C8-C9-C10 -72°; C8-C9-P11-C12 -98°, 1.56
- 5: C4-C5-N6-H24 178°; C7-C8-C9-C10 61°; C8-C9-P11-C12 159°, 1.97

**C[C@@H]1CC[C@@H](N)CC[C@H](OCCO)C1**

- 1: C4-C5-N6-H24 -54°; C8-C9-O10-C11 167°; C9-O10-C11-C12 -162°; O10-C11-C12-O13 59°; C11-C12-O13-H35 -49°; hydrogen bond O13-H···O10 2.28 Å, 0.00
- 2: C4-C5-N6-H24 -178°; C8-C9-O10-C11 81°; C9-O10-C11-C12 -170°; O10-C11-C12-O13 61°; C11-C12-O13-H35 -51°, 0.55
- 3: C4-C5-N6-H24 61°; C8-C9-O10-C11 156°; C9-O10-C11-C12 -175°; O10-C11-C12-O13 60°; C11-C12-O13-H35 -50°, 1.05
- 4: C4-C5-N6-H24 69°; C8-C9-O10-C11 83°; C9-O10-C11-C12 -170°; O10-C11-C12-O13 61°; C11-C12-O13-H35 -51°, 1.16
- 5: C4-C5-N6-H24 -61°; C8-C9-O10-C11 152°; C9-O10-C11-C12 -87°; O10-C11-C12-O13 -56°; C11-C12-O13-H35 42°; hydrogen bond O13-H···O10 2.27 Å, 1.70

**C[C@@H]1CC[C@H](N)CC[C@@H](OCCO)C1**

- 1: C4-C5-N6-H24 -178°; C8-C9-O10-C11 -168°; C9-O10-C11-C12 164°; O10-C11-C12-O13 -60°; C11-C12-O13-H35 50°, 0.00
- 2: C4-C5-N6-H24 170°; C8-C9-O10-C11 -157°; C9-O10-C11-C12 -172°; O10-C11-C12-O13 62°; C11-C12-O13-H35 -51°, 0.91
- 3: C4-C5-N6-H24 54°; C8-C9-O10-C11 -66°; C9-O10-C11-C12 -163°; O10-C11-C12-O13 59°; C11-C12-O13-H35 -49°, 1.93
- 4: C4-C5-N6-H24 54°; C8-C9-O10-C11 -66°; C9-O10-C11-C12 -170°; O10-C11-C12-O13 60°; C11-C12-O13-H35 -49°, 2.04
- 5: C4-C5-N6-H24 57°; C8-C9-O10-C11 -168°; C9-O10-C11-C12 171°; O10-C11-C12-O13 177°; C11-C12-O13-H35 72°, 2.24

**C[C@@H]1CC[C@H](N)CC[C@H](OCCO)C1**

- 1: C4-C5-N6-H24 176°; C8-C9-O10-C11 73°; C9-O10-C11-C12 165°; O10-C11-C12-O13 -60°; C11-C12-O13-H35 50°, 0.00
- 2: C4-C5-N6-H24 -60°; C8-C9-O10-C11 85°; C9-O10-C11-C12 86°; O10-C11-C12-O13 55°; C11-C12-O13-H35 -42°; hydrogen bond O13-H···O10 2.26 Å, 1.53
- 3: C4-C5-N6-H24 176°; C8-C9-O10-C11 -63°; C9-O10-C11-C12 174°; O10-C11-C12-O13 -61°; C11-C12-O13-H35 50°, 2.05
- 4: C4-C5-N6-H24 178°; C8-C9-O10-C11 71°; C9-O10-C11-C12 176°; O10-C11-C12-O13 61°; C11-C12-O13-H35 -51°, 2.76
- 5: C4-C5-N6-H24 -58°; C8-C9-O10-C11 163°; C9-O10-C11-C12 -175°; O10-C11-C12-O13 60°; C11-C12-O13-H35 -50°, 2.99

**C[C@@H]1CC[C@@H](N)SC1**

- 1: C4-C5-N6-H18 -179°; C1 on C2 equatorial; N6 on C5 equatorial, 0.00
- 2: C4-C5-N6-H18 -174°; C1 on C2 equatorial; N6 on C5 equatorial, 2.44
- 3: C4-C5-N6-H18 -179°, 4.31
- 4: C4-C5-N6-H18 -175°, 5.86
- 5: C4-C5-N6-H18 -71°, 6.04

**C[C@@H]1CC[C@H](N)SC1**

- 1: C4-C5-N6-H18 -180°; C1 on C2 equatorial; N6 on C5 axial, 0.00
- 2: C4-C5-N6-H18 179°; C1 on C2 axial; N6 on C5 equatorial, 0.09
- 3: C4-C5-N6-H18 55°; C1 on C2 axial; N6 on C5 equatorial, 2.50
- 4: C4-C5-N6-H18 -53°; C1 on C2 axial; N6 on C5 equatorial, 2.75
- 5: C4-C5-N6-H18 -65°, 3.74